Tautomers (computed, isolated molecules, 298.15 K, ±0.6 kcal/mol)

| tautomer A | tautomer B | ΔH (A to B) (kcal/mol) | ΔG (A to B) (kcal/mol) |
| --- | --- | --- | --- |
| OC1=C(C2CC2)CC(Cl)O1 | O=C1OC(Cl)CC1C1CC1 | -22.6 | -22.6 |
| [O-][N+](O)=C1CC=C(O)C(Cl)C1 | O=C1CCC([N+](=O)[O-])CC1Cl | -18.7 | -18.6 |
| [O-][N+](O)=C1CCC(O)=C(Cl)C1 | O=C1CCC([N+](=O)[O-])CC1Cl | -15.6 | -15.5 |
| O=[N+]([O-])C1CCC(O)=C(Cl)C1 | O=C1CCC([N+](=O)[O-])CC1Cl | -4.3 | -4.4 |
| O=[N+]([O-])C1CC=C(O)C(Cl)C1 | O=C1CCC([N+](=O)[O-])CC1Cl | -7.6 | -7.6 |
| O=C(C=C(O)O)C(=O)COc1ccccc1 | O=C(O)CC(=O)C(=O)COc1ccccc1 | -5.1 | -6.2 |
| O=C(O)C=C(O)C(O)=COc1ccccc1 | O=C(O)CC(=O)C(=O)COc1ccccc1 | 0.8 | 0.0 |
| O=C(O)C=C(O)C(=O)COc1ccccc1 | O=C(O)CC(=O)C(=O)COc1ccccc1 | 1.7 | 1.1 |
| O=C(O)CC(=O)C(O)=COc1ccccc1 | O=C(O)CC(=O)C(=O)COc1ccccc1 | -1.3 | -1.4 |
| C#CC1C=Nc2cc(C(=N)O)ccc21 | C#Cc1c[nH]c2cc(C(N)=O)ccc12 | -28.4 | -28.6 |
| C#CC1C=Nc2cc(C(N)=O)ccc21 | C#Cc1c[nH]c2cc(C(N)=O)ccc12 | -16.8 | -16.8 |
| C#CC1=C2C=CC(C(N)=O)C=C2N=C1 | C#Cc1c[nH]c2cc(C(N)=O)ccc12 | -32.9 | -32.5 |
| C#CC1=C2C=CC(C(=N)O)C=C2N=C1 | C#Cc1c[nH]c2cc(C(N)=O)ccc12 | -45.3 | -45.3 |